# Bonds broken and formed (calculated, isolated molecules, 298.15 K, bond dissociation enthalpies in kJ/mol, ±2 kJ/mol)

COC(C)(O)CN + chloromethane, CCl → methane, C + COC(O)(CN)CCl; broken H-C in COC(C)(O)CN 430.4, C-Cl in chloromethane, CCl 349.7; formed H-C in methane, C 438.0, C-Cl in COC(O)(CN)CCl 350.1; ΔH 780.1 - 788.1 = -8.0 kJ/mol

CC(C)CC(C)C=O + hydrogen sulfide, S → CC(S)C=O + isobutane, CC(C)C; broken C-C in CC(C)CC(C)C=O 327.7, S-H in hydrogen sulfide, S 380.5; formed C-S in CC(S)C=O 270.1, C-H in isobutane, CC(C)C 425.8; ΔH 708.2 - 695.9 = 12.3 kJ/mol